**Isomers of C8H16N2O3 (computed, gas phase, 298.15 K, ±1 kJ/mol)**

isomer: enthalpy above the lowest of these (kJ/mol)
- C[C@H](O)C[C@@H]1C[C@H](C[N+](=O)[O-])CN1: 6
- C[C@H](O)C[C@@H]1C[C@@H](C[N+](=O)[O-])CN1: 4
- C[C@H](O)C[C@H]1C[C@H](C[N+](=O)[O-])CN1: 0
- C[C@H](O)C[C@H]1C[C@@H](C[N+](=O)[O-])CN1: 0